Calculated bond dissociation enthalpies (isolated molecules, 298.15 K, machine-learned potential, ±0.5 kcal/mol)

C=Cc1nccc(OC(C)=O)n1:

| bond | radicals formed | bond dissociation enthalpy (kcal/mol) |
| --- | --- | --- |
| C-O | C=Cc1nccc([O])n1 + C[C]=O | 85.2 |
| C-C | C=Cc1nccc(O[C]=O)n1 + [CH3] | 92.3 |
| C-O | C=Cc1n[c]ccn1 + CC([O])=O | 97.7 |
| C-H | [CH2]C(=O)Oc1ccnc(C=C)n1 + [H] | 98.5 |
| C-H | C=Cc1n[c]cc(OC(C)=O)n1 + [H] | 107.5 |
| C-H | [CH]=Cc1nccc(OC(C)=O)n1 + [H] | 112.6 |
| C-H | C=[C]c1nccc(OC(C)=O)n1 + [H] | 112.7 |
| C-H | C=Cc1nc[c]c(OC(C)=O)n1 + [H] | 114.9 |
| C-C | [CH]=C + CC(=O)Oc1ccn[c]n1 | 115.5 |

FC(F)(F)C=CCBr:

| bond | radicals formed | bond dissociation enthalpy (kcal/mol) |
| --- | --- | --- |
| C-Br | [CH2]C=CC(F)(F)F + [Br] | 55.5 |
| C-H | FC(F)(F)C=C[CH]Br + [H] | 85.4 |
| C-C | [CH]=CC(F)(F)F + [CH2]Br | 101.8 |
| C-H | FC(F)(F)C=[C]CBr + [H] | 108.3 |
| C-C | F[C](F)F + [CH]=CCBr | 109.3 |
| C-F | [F] + F[C](F)C=CCBr | 114.2 |
| C-H | FC(F)(F)[C]=CCBr + [H] | 114.3 |